Acidities of CC(=O)CC1=CC1CN (calculated, isolated molecules, 298.15 K, from a machine-learned potential, ±2 kJ/mol)

ion formed            atom  deprotonation enthalpy (kJ/mol)
CC(=O)[CH-]C1=CC1CN   C     1437.1
[CH2-]C(=O)CC1=CC1CN  C     1493.3
CC(=O)CC1=CC1C[NH-]   N     1621.2